Geometry, calculated (isolated molecules, Å, at the energy minimum)

14
C3H8O3
H -0.4605 0.2049 1.9231
O -0.9618 -1.0524 -1.6796
C -0.4309 0.1666 0.8316
O 0.4989 1.3624 -1.0971
O 0.2557 -1.3677 -0.9641
H 1.5383 1.0376 0.6673
C 0.5193 1.2381 0.3250
H -0.8603 -0.0911 -1.7757
H -0.7982 -1.9640 0.7033
H -1.4388 0.3843 0.4784
H 0.9146 -1.5271 0.8907
C -0.0306 -1.2409 0.4247
H 1.0298 0.6390 -1.4415
H 0.2245 2.2103 0.7138
SMILES: OCCCOO

7
CH3BrO2
Br 0.0585 -1.4552 -1.2901
H -1.1769 1.1277 -0.8963
O 0.3826 0.9257 0.1335
H -0.2262 -0.7837 1.0892
C 0.4719 -0.4313 0.3382
H 1.5089 -0.6391 0.5756
O -1.0187 1.2559 0.0499
SMILES: OOCBr